Calculated positions (Å), relaxed molecules. Atoms in the order of the SMILES, hydrogens last

C=CC[C@@H](O)/C=C\C(=O)OC:

C1: at (-0.850, -2.321, -3.392)
C2: at (-0.727, -1.224, -2.646)
C3: at (-0.272, -1.229, -1.222)
C4: at (0.970, -0.345, -1.017)
O5: at (0.728, 0.995, -1.363)
C6: at (1.509, -0.559, 0.376)
C7: at (1.176, 0.022, 1.538)
C8: at (0.138, 1.049, 1.744)
O9: at (-0.642, 1.483, 0.922)
O10: at (0.132, 1.455, 3.019)
C11: at (-0.847, 2.454, 3.323)
H12: at (-1.175, -2.268, -4.421)
H13: at (-0.632, -3.302, -2.989)
H14: at (-0.944, -0.253, -3.074)
H15: at (-1.056, -0.839, -0.567)
H16: at (-0.054, -2.251, -0.905)
H17: at (1.743, -0.682, -1.710)
H18: at (0.089, 1.340, -0.722)
H19: at (2.267, -1.331, 0.444)
H20: at (1.687, -0.280, 2.441)
H21: at (-1.847, 2.065, 3.148)
H22: at (-0.703, 2.689, 4.371)
H23: at (-0.692, 3.332, 2.703)

COC(=O)COC(=O)OCCl:

C1: at (1.870, 0.062, -3.057)
O2: at (0.517, 0.110, -2.581)
C3: at (0.350, -0.376, -1.348)
O4: at (1.220, -0.830, -0.659)
C5: at (-1.110, -0.279, -0.958)
O6: at (-1.313, -0.776, 0.353)
C7: at (-0.850, 0.033, 1.306)
O8: at (-0.409, 1.135, 1.152)
O9: at (-0.982, -0.613, 2.475)
C10: at (-0.611, 0.139, 3.601)
Cl11: at (-1.947, 1.170, 4.154)
H12: at (2.519, 0.625, -2.393)
H13: at (2.212, -0.967, -3.108)
H14: at (1.846, 0.509, -4.043)
H15: at (-1.702, -0.909, -1.614)
H16: at (-1.439, 0.754, -1.045)
H17: at (0.229, 0.786, 3.378)
H18: at (-0.400, -0.573, 4.387)

CC(C)C[C@@H](C=O)N=O:

C1: at (1.965, -1.045, 0.617)
C2: at (0.592, -0.742, 0.030)
C3: at (0.629, -0.799, -1.492)
C4: at (0.123, 0.619, 0.543)
C5: at (-1.257, 1.054, 0.028)
C6: at (-2.300, 0.052, 0.450)
O7: at (-2.791, -0.750, -0.306)
N8: at (-1.551, 2.341, 0.717)
O9: at (-1.300, 3.305, 0.037)
H10: at (2.315, -2.026, 0.296)
H11: at (2.693, -0.303, 0.286)
H12: at (1.944, -1.033, 1.707)
H13: at (-0.108, -1.505, 0.384)
H14: at (1.042, -1.752, -1.823)
H15: at (-0.364, -0.702, -1.927)
H16: at (1.262, -0.003, -1.890)
H17: at (0.838, 1.390, 0.240)
H18: at (0.102, 0.617, 1.636)
H19: at (-1.263, 1.202, -1.050)
H20: at (-2.572, 0.078, 1.520)